Calculated reaction energies (isolated molecules, 298.15 K, ±0.8 kcal/mol):

| reaction | type | heat of reaction (kcal/mol) | Gibbs energy of reaction (kcal/mol) |
| --- | --- | --- | --- |
| O=C(CC1CC1)Nc1cccc(S)c1 + hydrogen ([H][H]) = CCCCC(=O)Nc1cccc(S)c1 | opening of the three-membered ring with hydrogen | -35.8 | -27.9 |
| O=C(CC1CC1)Nc1cccc(S)c1 + hydrogen ([H][H]) = CC(C)CC(=O)Nc1cccc(S)c1 | opening of the three-membered ring with hydrogen | -37.5 | -29.5 |
| O=C(CC1CC1)Nc1cccc(S)c1 + water (O) = Nc1cccc(S)c1 + carboxymethylcyclopropane (O=C(O)CC1CC1) | hydrolysis of the C(=O)-N bond | 3.0 | 0.6 |
| O=C(CC1CC1)Nc1cccc(S)c1 + nitric acid (O[N+](=O)[O-]) = O=C(CC1CC1)Nc1cccc(S)c1[N+](=O)[O-] + water (O) | nitration of the aromatic ring with nitric acid | -26.5 | -24.2 |
| O=C(CC1CC1)Nc1cccc(S)c1 + chlorine (ClCl) = O=C(CC1CC1)Nc1cc(S)cc(Cl)c1 + hydrogen chloride (Cl) | chlorination of the aromatic ring | -29.2 | -28.5 |
| O=C(CC1CC1)Nc1cccc(S)c1 + chlorine (ClCl) = O=C(CC1(Cl)CC1)Nc1cccc(S)c1 + hydrogen chloride (Cl) | chlorination of a saturated carbon | -28.8 | -28.1 |
| O=C(CC1CC1)Nc1cccc(S)c1 + nitric acid (O[N+](=O)[O-]) = O=C(CC1CC1)Nc1cc(S)ccc1[N+](=O)[O-] + water (O) | nitration of the aromatic ring with nitric acid | -30.3 | -28.1 |
| O=C(CC1CC1)Nc1cccc(S)c1 + chlorine (ClCl) = O=C(CC1CC1)Nc1cccc(S)c1Cl + hydrogen chloride (Cl) | chlorination of the aromatic ring | -28.0 | -27.6 |